**Effects of one substituent, computed (isolated molecules, 298.15 K, ±2 kJ/mol)**

**Deprotonation enthalpy**

| substituent | molecule | product | deprotonation enthalpy (kJ/mol) |
| --- | --- | --- | --- |
| fluoro | NCC(O)CF | NCC([O-])CF | 1524 |
| benzyl | NCC(O)CCc1ccccc1 | NCC([O-])CCc1ccccc1 | 1528 |
| phenyl | NCC(O)Cc1ccccc1 | NCC([O-])Cc1ccccc1 | 1528 |
| methyl | CCC(O)CN | CCC([O-])CN | 1550 |
| H | CC(O)CN | CC([O-])CN | 1557 |

**Hydrogenation of the C=O bond with [H][H]**

| substituent | molecule | product | reaction enthalpy (kJ/mol) |
| --- | --- | --- | --- |
| carboxy | CCCC(=O)C(=O)O | CCCC(O)C(=O)O | -80 |
| carboxymethyl | CCCC(=O)CC(=O)O | CCCC(O)CC(=O)O | -74 |
| H | CCCC=O | CCCCO | -68 |
| aminomethyl | CCCC(=O)CN | CCCC(O)CN | -65 |
| vinyl | C=CC(=O)CCC | C=CC(O)CCC | -53 |

**Proton affinity**

| substituent | molecule | product | proton affinity (kJ/mol) |
| --- | --- | --- | --- |
| propargyl | C#CCC(=O)C[N+](=O)[O-] | C#CCC(=[OH+])C[N+](=O)[O-] | 782 |
| ethynyl | C#CC(=O)C[N+](=O)[O-] | C#CC(=[OH+])C[N+](=O)[O-] | 782 |
| phenoxy | O=C(C[N+](=O)[O-])Oc1ccccc1 | O=[N+]([O-])CC(=[OH+])Oc1ccccc1 | 810 |
| benzyl | O=C(Cc1ccccc1)C[N+](=O)[O-] | O=[N+]([O-])CC(=[OH+])Cc1ccccc1 | 816 |
| dimethylamino | CN(C)C(=O)C[N+](=O)[O-] | CN(C)C(=[OH+])C[N+](=O)[O-] | 877 |